Isomers, calculated (gas phase, 298.15 K, ±1.3 kJ/mol):

C16H19BrN2O2

| isomer | enthalpy above the lowest of these (kJ/mol) |
| --- | --- |
| O=C(O)c1ccccc1/C=N/[C@]12NCCC[C@H]1CC[C@H]2Br | 0 |
| O=C(O)c1ccccc1/C=N/[C@]12NCCC[C@H]1CC[C@@H]2Br | 9 |
| O=C(O)c1ccccc1/C=N/[C@]12NCCC[C@@H]1CC[C@H]2Br | 13 |
| O=C(O)c1ccccc1/C=N/[C@]12NCCC[C@@H]1CC[C@@H]2Br | 18 |

C12H18N6O

| isomer | enthalpy above the lowest of these (kJ/mol) |
| --- | --- |
| O=C(Nc1ccccn1)N[C@]12CNN[C@H]1CCCN2 | 0 |
| O=C(Nc1ccccn1)N[C@]12CNN[C@@H]1CCCN2 | 2 |